Conformers (computed, gas phase, atoms numbered as in the SMILES, hydrogens last, machine-learned potential, ±0.1 kcal/mol):

N#Cc1ccc(C2CC2)nc1:

| conformer | shape | relative energy (kcal/mol) |
| --- | --- | --- |
| 1 | C5-C6-C7-C8 -145° | 0.00 |
| 2 | C5-C6-C7-C8 -35° | 1.81 |

NN[C@H]1CN[C@H]1OCN1CCCC[C@@H]2CCCCC[C@@H]21:

| conformer | shape | relative energy (kcal/mol) |
| --- | --- | --- |
| 1 | H21-N1-N2-C3 84°; N1-N2-C3-C4 66°; N5-C6-O7-C8 -164°; C6-O7-C8-N9 165°; O7-C8-N9-C10 -64° | 0.00 |
| 2 | H21-N1-N2-C3 86°; N1-N2-C3-C4 85°; N5-C6-O7-C8 -73°; C6-O7-C8-N9 165°; O7-C8-N9-C10 -80° | 3.39 |
| 3 | H21-N1-N2-C3 152°; N1-N2-C3-C4 63°; N5-C6-O7-C8 -59°; C6-O7-C8-N9 -59°; O7-C8-N9-C10 -67° | 6.20 |
| 4 | H21-N1-N2-C3 -34°; N1-N2-C3-C4 -175°; N5-C6-O7-C8 -101°; C6-O7-C8-N9 -71°; O7-C8-N9-C10 -72° | 6.54 |
| 5 | H21-N1-N2-C3 -33°; N1-N2-C3-C4 59°; N5-C6-O7-C8 -72°; C6-O7-C8-N9 -175°; O7-C8-N9-C10 59° | 6.60 |

CC(=O)c1cc(-c2ccc(C)cc2)[nH]n1:

| conformer | shape | relative energy (kcal/mol) |
| --- | --- | --- |
| 1 | C1-C2-C4-C5 180°; C5-C6-C7-C8 150° | 0.00 |
| 2 | C1-C2-C4-C5 2°; C5-C6-C7-C8 -148° | 4.20 |

N#CCN[C@H](C(=O)O)[C@H]1CO1:

| conformer | shape | relative energy (kcal/mol) |
| --- | --- | --- |
| 1 | C2-C3-N4-C5 58°; C3-N4-C5-C6 -157°; N4-C5-C6-O7 16°; C5-C6-O8-H16 -177°; N4-C5-C9-C10 -145° | 0.00 |
| 2 | C2-C3-N4-C5 59°; C3-N4-C5-C6 -167°; N4-C5-C6-O7 -140°; C5-C6-O8-H16 179°; N4-C5-C9-C10 -147° | 1.19 |
| 3 | C2-C3-N4-C5 -53°; C3-N4-C5-C6 -68°; N4-C5-C6-O7 1°; C5-C6-O8-H16 -179°; N4-C5-C9-C10 -136° | 1.22 |
| 4 | C2-C3-N4-C5 -176°; C3-N4-C5-C6 -66°; N4-C5-C6-O7 -11°; C5-C6-O8-H16 178°; N4-C5-C9-C10 -26° | 1.46 |
| 5 | C2-C3-N4-C5 50°; C3-N4-C5-C6 -88°; N4-C5-C6-O7 -18°; C5-C6-O8-H16 178°; N4-C5-C9-C10 -24° | 1.63 |